## Conformers of COC(=O)C[P@](C)C1(N)CCCC1 (calculated, gas phase, atoms numbered as in the SMILES, hydrogens last, machine-learned potential, ±0.4 kJ/mol)

| conformer | shape | relative energy (kJ/mol) |
| --- | --- | --- |
| 1 | C1-O2-C3-O4 -4°; O2-C3-C5-P6 -84°; C3-C5-P6-C7 56°; C5-P6-C8-N9 62°; P6-C8-N9-H22 -88°; hydrogen bond N9-H···O4 2.16 Å | 0.00 |
| 2 | C1-O2-C3-O4 -2°; O2-C3-C5-P6 -97°; C3-C5-P6-C7 -77°; C5-P6-C8-N9 49°; P6-C8-N9-H22 59° | 3.24 |
| 3 | C1-O2-C3-O4 0°; O2-C3-C5-P6 -102°; C3-C5-P6-C7 170°; C5-P6-C8-N9 40°; P6-C8-N9-H22 -81° | 3.90 |
| 4 | C1-O2-C3-O4 0°; O2-C3-C5-P6 82°; C3-C5-P6-C7 -85°; C5-P6-C8-N9 49°; P6-C8-N9-H22 58° | 6.25 |
| 5 | C1-O2-C3-O4 -1°; O2-C3-C5-P6 -99°; C3-C5-P6-C7 -71°; C5-P6-C8-N9 53°; P6-C8-N9-H22 75° | 7.85 |